Enthalpies of isomers (computed, isolated molecules, 298.15 K)

C14H15N (±1 kJ/mol):

{"isomer": "Cc1ccc([C@H]2C[C@@H]2/C=C/CC#N)cc1", "relative_enthalpy_kj_per_mol": 1}
{"isomer": "Cc1ccc([C@H]2C[C@H]2/C=C\\CC#N)cc1", "relative_enthalpy_kj_per_mol": 4}
{"isomer": "Cc1ccc([C@H]2C[C@H]2/C=C/CC#N)cc1", "relative_enthalpy_kj_per_mol": 0}
{"isomer": "Cc1ccc([C@H]2C[C@@H]2/C=C\\CC#N)cc1", "relative_enthalpy_kj_per_mol": 2}

C10H16O3 (±1 kJ/mol):

{"isomer": "CC(=O)C[C@H]1CC[C@@H](CCO)C1=O", "relative_enthalpy_kj_per_mol": 10}
{"isomer": "CC(=O)C[C@H]1CC[C@H](CCO)C1=O", "relative_enthalpy_kj_per_mol": 0}

C11H13NO (±2 kJ/mol):

{"isomer": "CC#CCOCc1ccc(N)cc1", "relative_enthalpy_kj_per_mol": 110}
{"isomer": "C=CCC(=N)OCc1ccccc1", "relative_enthalpy_kj_per_mol": 0}

C4H6BF3O3 (±0.9 kJ/mol):

{"isomer": "OB(O)/C=C\\OCC(F)(F)F", "relative_enthalpy_kj_per_mol": 1}
{"isomer": "OB(O)/C=C/OCC(F)(F)F", "relative_enthalpy_kj_per_mol": 0}

C8H16N4O3S (±1.1 kJ/mol):

{"isomer": "N#C[C@H]1CNCCCC[C@]1(NO)S(N)(=O)=O", "relative_enthalpy_kj_per_mol": 0}
{"isomer": "N#C[C@H]1CNCCCC[C@@]1(NO)S(N)(=O)=O", "relative_enthalpy_kj_per_mol": 1}

C7H10O4 (±0.9 kJ/mol):

{"isomer": "CC(=O)CCOC(=O)/C=C\\O", "relative_enthalpy_kj_per_mol": 0}
{"isomer": "CC(=O)CCOC(=O)/C=C/O", "relative_enthalpy_kj_per_mol": 28}

C9H8N2O2 (±1 kJ/mol):

{"isomer": "N#Cc1ccc(C/C(O)=N\\O)cc1", "relative_enthalpy_kj_per_mol": 16}
{"isomer": "N#Cc1ccc(C/C(O)=N/O)cc1", "relative_enthalpy_kj_per_mol": 0}

C7H11NO (±1.7 kJ/mol):

{"isomer": "C#CCC[C@H](C)C(N)=O", "relative_enthalpy_kj_per_mol": 89}
{"isomer": "CC(C)CC#CC(N)=O", "relative_enthalpy_kj_per_mol": 94}
{"isomer": "C#C[C@H](C)CCC(N)=O", "relative_enthalpy_kj_per_mol": 91}
{"isomer": "CC(=O)[C@H](C)CCC#N", "relative_enthalpy_kj_per_mol": 0}
{"isomer": "C#C[C@H](C)CNC(C)=O", "relative_enthalpy_kj_per_mol": 106}
{"isomer": "C#CC[C@H](C)NC(C)=O", "relative_enthalpy_kj_per_mol": 100}